**Tautomers, calculated (gas phase, 298.15 K, ±0.5 kcal/mol)**

tautomer A	tautomer B	ΔH (A to B) (kcal/mol)	ΔG (A to B) (kcal/mol)
COC(=O)C(C)CNC(C)=O	COC(O)=C(C)CN=C(C)O	38.2	38.4
COC(=O)C(C)CNC(C)=O	COC(O)=C(C)CNC(C)=O	21.7	22.3
COC(=O)C(C)CNC(C)=O	C=C(O)NCC(C)C(=O)OC	26.5	27.4
COC(=O)C(C)CNC(C)=O	COC(=O)C(C)CN=C(C)O	14.9	14.8
C#CC1CC(C)CCC1=O	C#CC1=C(O)CCC(C)C1	1.3	1.4
C#CC1CC(C)CCC1=O	C#CC1CC(C)CC=C1O	9.4	9.4
CN(C)COC(=O)C(O)N(C)C	CN(C)COC(O)C(=O)N(C)C	-3.9	-4.9
CN(C)COC(=O)C(O)N(C)C	CN(C)COC(O)=C(O)N(C)C	22.3	22.6